# Calculated bonds broken and formed (gas phase, 298.15 K, bond dissociation enthalpies in kJ/mol, from a machine-learned potential, ±2 kJ/mol)

C#CCNC(=O)NCO + hydrogen chloride, Cl -> C#CCNC(=O)NC(O)Cl + hydrogen, [H][H]
Broken: C-H in C#CCNC(=O)NCO 399.1, Cl-H in hydrogen chloride, Cl 431.1
Formed: C-Cl in C#CCNC(=O)NC(O)Cl 339.8, H-H in hydrogen, [H][H] 435.4
ΔH = 830.2 - 775.2 = 55.0 kJ/mol

CC(C)C=CC=Nc1ccco1 + hydrogen, [H][H] -> CC(C)C=CC=N + furan, c1ccoc1
Broken: N-C in CC(C)C=CC=Nc1ccco1 432.4, H-H in hydrogen, [H][H] 435.4
Formed: N-H in CC(C)C=CC=N 380.8, C-H in furan, c1ccoc1 501.7
ΔH = 867.8 - 882.5 = -14.7 kJ/mol